## Computed conformers (isolated molecules, atoms numbered as in the SMILES, hydrogens last, from a machine-learned potential, ±0.4 kJ/mol)

### FC(F)(F)O[C@H]1N[C@@H]2CCNC[C@H]2[C@H]1C(F)(F)F

conformer: shape, ΔE (kJ/mol)
- 1: F1-C2-O5-C6 -56°; C2-O5-C6-N7 98°; C13-C14-C15-F16 179°; N7 on C8 equatorial; C14 on C13 equatorial, 0.0
- 2: F1-C2-O5-C6 156°; C2-O5-C6-N7 61°; C13-C14-C15-F16 -64°; N7 on C8 equatorial; C14 on C13 equatorial, 1.3

### FC(F)(F)O[C@H]1N[C@H]2NCC[C@H]21

- 1: F1-C2-O5-C6 -174°; C2-O5-C6-N7 91°, 0.0
- 2: F1-C2-O5-C6 175°; C2-O5-C6-N7 153°, 9.0
- 3: F1-C2-O5-C6 -53°; C2-O5-C6-N7 92°, 18.8
- 4: F1-C2-O5-C6 -64°; C2-O5-C6-N7 169°, 19.8
- 5: F1-C2-O5-C6 -65°; C2-O5-C6-N7 171°, 21.9

### FC(F)(F)O[C@H]1N[C@H]2NCC[C@@H]21

- 1: F1-C2-O5-C6 67°; C2-O5-C6-N7 92°, 0.0
- 2: F1-C2-O5-C6 176°; C2-O5-C6-N7 172°, 2.7
- 3: F1-C2-O5-C6 -172°; C2-O5-C6-N7 -28°, 10.2
- 4: F1-C2-O5-C6 -61°; C2-O5-C6-N7 174°, 16.9
- 5: F1-C2-O5-C6 179°; C2-O5-C6-N7 172°, 28.4

### FC(F)(F)O[C@H]1N[C@@H]2NCC[C@H]21

- 1: F1-C2-O5-C6 64°; C2-O5-C6-N7 91°, 0.0
- 2: F1-C2-O5-C6 -63°; C2-O5-C6-N7 173°, 0.4
- 3: F1-C2-O5-C6 177°; C2-O5-C6-N7 172°, 2.9

### FC(F)(F)O[C@H]1NC[C@H]2NCC[C@H]2N1

- 1: F1-C2-O5-C6 57°; C2-O5-C6-N7 136°; O5 on C6 equatorial; N10 on C9 axial; C12 on C13 equatorial, 0.0
- 2: F1-C2-O5-C6 -55°; C2-O5-C6-N7 94°, 0.6
- 3: F1-C2-O5-C6 -178°; C2-O5-C6-N7 97°; O5 on C6 axial; N10 on C9 equatorial; C12 on C13 axial, 4.0
- 4: F1-C2-O5-C6 -43°; C2-O5-C6-N7 -46°; O5 on C6 equatorial; N10 on C9 axial; C12 on C13 equatorial, 8.0
- 5: F1-C2-O5-C6 65°; C2-O5-C6-N7 95°, 8.6

### FC(F)(F)O[C@H]1NC[C@@H]2NCC[C@H]2N1

- 1: F1-C2-O5-C6 -57°; C2-O5-C6-N7 105°; O5 on C6 equatorial; N10 on C9 equatorial; C12 on C13 equatorial, 0.0
- 2: F1-C2-O5-C6 -55°; C2-O5-C6-N7 89°, 0.9
- 3: F1-C2-O5-C6 -35°; C2-O5-C6-N7 -178°, 3.8
- 4: F1-C2-O5-C6 57°; C2-O5-C6-N7 134°; O5 on C6 equatorial; N10 on C9 equatorial; C12 on C13 equatorial, 4.5
- 5: F1-C2-O5-C6 163°; C2-O5-C6-N7 -82°; O5 on C6 equatorial; N10 on C9 equatorial; C12 on C13 equatorial, 8.0